Proton affinities of C#Cc1ccc2nc(C(N)=O)[nH]c2c1, computed (isolated molecules, 298.15 K, ±0.03 eV)

{"ion_formed": "C#Cc1ccc2[nH+]c(C(N)=O)[nH]c2c1", "atom": "N", "proton_affinity_ev": 9.410}
{"ion_formed": "C#Cc1ccc2nc(C(N)=[OH+])[nH]c2c1", "atom": "O", "proton_affinity_ev": 8.934}